## Calculated bonds broken and formed (isolated molecules, 298.15 K, bond dissociation enthalpies in kcal/mol, ±0.5 kcal/mol)

CSCC(O)CS + hydrogen fluoride, F → OC(CF)CS + methanethiol, CS: ΔH 12.0 kcal/mol
  broken: C-S in CSCC(O)CS 74.4, F-H in hydrogen fluoride, F 136.3
  formed: C-F in OC(CF)CS 112.6, S-H in methanethiol, CS 86.1